Geometry (calculated, isolated molecules, Å, at the energy minimum):

20
C8H8O3Si
H -0.699 2.405 -3.749
C 0.273 2.626 -1.148
O 0.028 0.917 0.520
C -0.385 -2.959 1.954
O 0.218 0.307 -1.660
H 1.785 -1.053 0.164
C -1.242 -0.725 1.665
H 1.530 -3.350 1.064
C 0.907 -1.332 0.726
H -0.495 -3.960 2.346
H 1.713 2.374 -3.505
O 0.245 3.482 -0.295
C -0.101 -0.408 0.950
H -1.998 0.030 1.823
H -2.264 -2.274 2.734
C -1.380 -2.013 2.171
C 0.755 -2.616 1.233
H 0.487 4.437 -3.170
Si 0.454 2.974 -3.033
C 0.171 1.137 -0.789
SMILES: O=C([SiH3])C(=O)Oc1ccccc1